# Conformers of c1csc(C2CCCCC2)c1, calculated (isolated molecules, atoms numbered as in the SMILES, hydrogens last, from a machine-learned potential, ±0.4 kJ/mol)

conformer	shape	ΔE (kJ/mol)
1	S3-C4-C5-C6 63°; C4 on C5 equatorial	0.0
2	S3-C4-C5-C6 -54°	25.9
3	S3-C4-C5-C6 61°	26.9
4	S3-C4-C5-C6 -115°	30.5